# Enthalpies of isomers of C6H7N3O2S (calculated, isolated molecules, 298.15 K, from a machine-learned potential, ±0.02 eV)

isomer,enthalpy above the lowest of these (eV)
NCOC(=O)c1ccnc(S)n1,0.000
O=C(O)[C@@H]1CNc2snnc2C1,0.426
Nc1sc(CC=O)nc1/C=N/O,1.877
O=S(=O)(c1ccnnc1)[C@@H]1CN1,3.132
C=CCS(=O)(=O)c1ccnnn1,3.350